## Computed electron affinities of radicals (isolated molecules, 298.15 K, machine-learned potential, ±0.6 kcal/mol)

radical                             anion                                electron affinity (kcal/mol)
CCc1ccc2c(c1)[N]C=C2c1ccccc1        CCc1ccc2c(-c3ccccc3)c[n-]c2c1        57.7
[CH2]C(=O)OCCC(Cc1ccccc1)CC(C)C     [CH2-]C(=O)OCCC(Cc1ccccc1)CC(C)C     47.3
[CH2]C(=O)OCNS(=O)(=O)c1cccc(CO)c1  [CH2-]C(=O)OCNS(=O)(=O)c1cccc(CO)c1  62.6
CC(=O)OC[N]S(=O)(=O)c1cccc(CO)c1    CC(=O)OC[N-]S(=O)(=O)c1cccc(CO)c1    88.4
CC(=O)OCNS(=O)(=O)c1cccc(C[O])c1    CC(=O)OCNS(=O)(=O)c1cccc(C[O-])c1    64.3
C=CC=N[N]C(C)=O                     C=CC=N[N-]C(C)=O                     61.6
[CH2]C(=O)NN=CC=C                   C=CC=NNC([CH2-])=O                   43.7